Conformers (calculated, gas phase, atoms numbered as in the SMILES, hydrogens last, ±0.4 kJ/mol)

Cc1ccc(C(=O)C(=O)S(C)(=O)=O)cc1:

conformer: shape | energy above the lowest (kJ/mol)
1: C4-C5-C6-O7 2°; C5-C6-C8-O9 56°; C6-C8-S10-C11 -73° | 0.0
2: C4-C5-C6-O7 -178°; C5-C6-C8-O9 56°; C6-C8-S10-C11 -71° | 0.2
3: C4-C5-C6-O7 177°; C5-C6-C8-O9 108°; C6-C8-S10-C11 -145° | 0.4
4: C4-C5-C6-O7 180°; C5-C6-C8-O9 103°; C6-C8-S10-C11 -147° | 0.5
5: C4-C5-C6-O7 -174°; C5-C6-C8-O9 49°; C6-C8-S10-C11 169° | 2.7

c1ncc(CC[C@@H]2CC[C@@H]3CCCCN[C@@H]3C2)nn1:

1: C3-C4-C5-C6 114°; C4-C5-C6-C7 -58°; C5-C6-C7-C8 -60°; C6 on C7 equatorial; C11 on C10 axial; N15 on C16 equatorial | 0.0
2: C3-C4-C5-C6 94°; C4-C5-C6-C7 174°; C5-C6-C7-C8 -174°; C6 on C7 equatorial; C11 on C10 axial; N15 on C16 equatorial | 0.4
3: C3-C4-C5-C6 76°; C4-C5-C6-C7 62°; C5-C6-C7-C8 -175°; C6 on C7 equatorial; C11 on C10 axial; N15 on C16 equatorial | 0.5
4: C3-C4-C5-C6 89°; C4-C5-C6-C7 -175°; C5-C6-C7-C8 -64°; C6 on C7 equatorial; C11 on C10 axial; N15 on C16 equatorial | 0.7
5: C3-C4-C5-C6 67°; C4-C5-C6-C7 63°; C5-C6-C7-C8 48°; C6 on C7 equatorial; C11 on C10 axial; N15 on C16 equatorial | 2.5

c1ncc(CC[C@@H]2CC[C@H]3CCCCN[C@@H]3C2)nn1:

1: C3-C4-C5-C6 -75°; C4-C5-C6-C7 -59°; C5-C6-C7-C8 -60°; C6 on C7 equatorial; C11 on C10 equatorial; N15 on C16 equatorial | 0.0
2: C3-C4-C5-C6 -86°; C4-C5-C6-C7 176°; C5-C6-C7-C8 -173°; C6 on C7 equatorial; C11 on C10 equatorial; N15 on C16 equatorial | 2.4
3: C3-C4-C5-C6 130°; C4-C5-C6-C7 -77°; C5-C6-C7-C8 -170°; C6 on C7 equatorial; C11 on C10 equatorial; N15 on C16 equatorial | 6.0
4: C3-C4-C5-C6 89°; C4-C5-C6-C7 175°; C5-C6-C7-C8 -174°; C6 on C7 equatorial; C11 on C10 equatorial; N15 on C16 equatorial | 7.2
5: C3-C4-C5-C6 66°; C4-C5-C6-C7 63°; C5-C6-C7-C8 50°; C6 on C7 equatorial; C11 on C10 equatorial; N15 on C16 equatorial | 7.3

c1ncc(CC[C@@H]2CC[C@H]3CCCCN[C@H]3C2)nn1:

1: C3-C4-C5-C6 105°; C4-C5-C6-C7 -63°; C5-C6-C7-C8 -66°; C6 on C7 equatorial; C11 on C10 equatorial; N15 on C16 axial | 0.0
2: C3-C4-C5-C6 -115°; C4-C5-C6-C7 53°; C5-C6-C7-C8 -177°; C6 on C7 equatorial; C11 on C10 equatorial; N15 on C16 axial | 0.2
3: C3-C4-C5-C6 -90°; C4-C5-C6-C7 -178°; C5-C6-C7-C8 -62°; C6 on C7 equatorial; C11 on C10 equatorial; N15 on C16 axial | 1.7
4: C3-C4-C5-C6 -62°; C4-C5-C6-C7 -77°; C5-C6-C7-C8 -168°; C6 on C7 equatorial; C11 on C10 equatorial; N15 on C16 axial | 4.5
5: C3-C4-C5-C6 125°; C4-C5-C6-C7 -68°; C5-C6-C7-C8 71°; C6 on C7 equatorial; C11 on C10 equatorial; N15 on C16 axial | 8.7

C1CO[C@@H]2CCSC[C@H]2C1:

1: C5 on C4 equatorial; C8 on C9 equatorial; O3 on C4 equatorial; C10 on C9 equatorial | 0.0
2: differs in other angles | 27.2
3: differs in other angles | 30.5

O/N=C/[C@@H]1C[C@H]2CCS[C@@H]2N1:

1: H12-O1-N2-C3 180°; N2-C3-C4-C5 -121° | 0.0
2: H12-O1-N2-C3 -178°; N2-C3-C4-C5 108°; hydrogen bond N11-H···N2 2.20 Å | 0.8
3: H12-O1-N2-C3 -180°; N2-C3-C4-C5 -6° | 4.0